**Conformers, computed (gas phase, atoms numbered as in the SMILES, hydrogens last, ±0.1 kcal/mol)**

C=C(C)/C=C\OCSC

conformer: shape | ΔE (kcal/mol)
1: C1-C2-C4-C5 180°; C4-C5-O6-C7 174°; C5-O6-C7-S8 -67°; O6-C7-S8-C9 -61° | 0.00
2: C1-C2-C4-C5 -10°; C4-C5-O6-C7 -165°; C5-O6-C7-S8 67°; O6-C7-S8-C9 59° | 0.86
3: C1-C2-C4-C5 -6°; C4-C5-O6-C7 -171°; C5-O6-C7-S8 69°; O6-C7-S8-C9 62° | 0.87
4: C1-C2-C4-C5 178°; C4-C5-O6-C7 164°; C5-O6-C7-S8 175°; O6-C7-S8-C9 67° | 1.99
5: C1-C2-C4-C5 -179°; C4-C5-O6-C7 176°; C5-O6-C7-S8 175°; O6-C7-S8-C9 -67° | 2.02

C=C(C)/C=C/OCc1ccc(Cl)cc1

1: C1-C2-C4-C5 -179°; C4-C5-O6-C7 3°; C5-O6-C7-C8 -74°; O6-C7-C8-C9 -26° | 0.00
2: C1-C2-C4-C5 179°; C4-C5-O6-C7 -2°; C5-O6-C7-C8 73°; O6-C7-C8-C9 -148° | 0.00
3: C1-C2-C4-C5 180°; C4-C5-O6-C7 0°; C5-O6-C7-C8 -180°; O6-C7-C8-C9 90° | 0.19
4: C1-C2-C4-C5 180°; C4-C5-O6-C7 -176°; C5-O6-C7-C8 67°; O6-C7-C8-C9 36° | 1.06
5: C1-C2-C4-C5 180°; C4-C5-O6-C7 171°; C5-O6-C7-C8 -67°; O6-C7-C8-C9 -41° | 1.10

C=C(C)/C=C\OCc1ccc(Cl)cc1

1: C1-C2-C4-C5 178°; C4-C5-O6-C7 171°; C5-O6-C7-C8 -70°; O6-C7-C8-C9 153° | 0.00
2: C1-C2-C4-C5 180°; C4-C5-O6-C7 -168°; C5-O6-C7-C8 69°; O6-C7-C8-C9 31° | 0.01
3: C1-C2-C4-C5 180°; C4-C5-O6-C7 177°; C5-O6-C7-C8 -68°; O6-C7-C8-C9 146° | 0.06
4: C1-C2-C4-C5 176°; C4-C5-O6-C7 163°; C5-O6-C7-C8 -71°; O6-C7-C8-C9 131° | 0.15
5: C1-C2-C4-C5 179°; C4-C5-O6-C7 170°; C5-O6-C7-C8 176°; O6-C7-C8-C9 -111° | 0.81

C=C(C)/C=C/OCc1ccc(N)cc1

1: C1-C2-C4-C5 180°; C4-C5-O6-C7 -1°; C5-O6-C7-C8 -179°; O6-C7-C8-C9 71°; C10-C11-N12-H26 156° | 0.00
2: C1-C2-C4-C5 179°; C4-C5-O6-C7 -2°; C5-O6-C7-C8 73°; O6-C7-C8-C9 36°; C10-C11-N12-H26 -28° | 0.03
3: C1-C2-C4-C5 -180°; C4-C5-O6-C7 -3°; C5-O6-C7-C8 74°; O6-C7-C8-C9 -147°; C10-C11-N12-H26 -158° | 0.13
4: C1-C2-C4-C5 -180°; C4-C5-O6-C7 171°; C5-O6-C7-C8 -65°; O6-C7-C8-C9 -43°; C10-C11-N12-H26 27° | 0.91
5: C1-C2-C4-C5 180°; C4-C5-O6-C7 178°; C5-O6-C7-C8 -65°; O6-C7-C8-C9 142°; C10-C11-N12-H26 27° | 0.93